## Acidities, calculated (gas phase, 298.15 K, machine-learned potential, ±2 kJ/mol)

### C#CCN(C(=O)O)C(=O)O

| ion formed | atom | deprotonation enthalpy (kJ/mol) |
| --- | --- | --- |
| C#CCN(C(=O)[O-])C(=O)O | O | 1315 |
| [C-]#CCN(C(=O)O)C(=O)O | C | 1467 |

### C#CCN(C(=O)O)N(C)C

| ion formed | atom | deprotonation enthalpy (kJ/mol) |
| --- | --- | --- |
| C#CCN(C(=O)[O-])N(C)C | O | 1421 |
| [C-]#CCN(C(=O)O)N(C)C | C | 1529 |

### C#CCN(S)C(=O)O

| ion formed | atom | deprotonation enthalpy (kJ/mol) |
| --- | --- | --- |
| C#CCN([S-])C(=O)O | S | 1368 |
| C#CCN(S)C(=O)[O-] | O | 1401 |
| [C-]#CCN(S)C(=O)O | C | 1519 |

### C#CN(CCO)C(=O)O

| ion formed | atom | deprotonation enthalpy (kJ/mol) |
| --- | --- | --- |
| C#CN(CCO)C(=O)[O-] | O | 1364 |
| [C-]#CN(CCO)C(=O)O | C | 1479 |
| C#CN(CC[O-])C(=O)O | O | 1541 |

### C#CN(NC(C)=O)C(=O)O

| ion formed | atom | deprotonation enthalpy (kJ/mol) |
| --- | --- | --- |
| C#CN(NC(C)=O)C(=O)[O-] | O | 1349 |
| C#CN([N-]C(C)=O)C(=O)O | N | 1364 |
| [C-]#CN(NC(C)=O)C(=O)O | C | 1468 |
| C#CN(NC([CH2-])=O)C(=O)O | C | 1477 |

### C#CN(S)C(=O)O

| ion formed | atom | deprotonation enthalpy (kJ/mol) |
| --- | --- | --- |
| C#CN([S-])C(=O)O | S | 1332 |
| C#CN(S)C(=O)[O-] | O | 1363 |
| [C-]#CN(S)C(=O)O | C | 1486 |

### C=C(C)N(C(=O)O)N(C)C

| ion formed | atom | deprotonation enthalpy (kJ/mol) |
| --- | --- | --- |
| C=C(C)N(C(=O)[O-])N(C)C | O | 1403 |

### C=C(C)N(Cc1ccccc1)C(=O)O

| ion formed | atom | deprotonation enthalpy (kJ/mol) |
| --- | --- | --- |
| C=C(C)N(Cc1ccccc1)C(=O)[O-] | O | 1402 |